Computed bonds broken and formed (isolated molecules, 298.15 K, bond dissociation enthalpies in kJ/mol, machine-learned potential, ±2 kJ/mol)

CSC1CC1C(C)(C)C + CCl (chloromethane) → C (methane) + CSC1(Cl)CC1C(C)(C)C
Broken: H-C in CSC1CC1C(C)(C)C 414.3, C-Cl in CCl (chloromethane) 349.7
Formed: H-C in C (methane) 438.0, C-Cl in CSC1(Cl)CC1C(C)(C)C 336.6
ΔH = 764.0 - 774.6 = -10.6 kJ/mol